One bond to hydrogen stretched or pressed, calculated positions (Å) and forces (eV/Å, ±0.009). Atoms in the order of the SMILES, hydrogens last

molecule                        bond     relaxed length (Å)  length (Å)  force on H, away from its neighbour (eV/Å)  energy above the relaxed shape (eV)
C#C[C@@H]1C[C@@H]1/C=C/C(=O)OC  C11–H20  1.086               1.195       -2.670                                      0.161
CC(=O)C[C@@H](N)C=O             C7–H17   1.105               1.216       -2.349                                      0.145
O=C(Cc1ccncc1)C[C@@H](O)F       C3–H15   1.091               1.309       -3.892                                      0.519

# C#C[C@@H]1C[C@@H]1/C=C/C(=O)OC

21
positions, forces
C -0.562 -2.340 -2.423 -0.027 -0.031 0.001
C 0.273 -1.471 -2.431 0.034 0.043 -0.004
C 1.270 -0.434 -2.434 0.002 -0.013 0.030
C 2.419 -0.507 -1.468 -0.024 0.001 0.004
C 1.357 0.543 -1.265 -0.006 -0.036 -0.007
C 0.424 0.416 -0.141 -0.009 -0.001 0.023
C -0.041 1.464 0.547 0.021 -0.011 -0.033
C -0.967 1.358 1.685 -0.021 0.050 0.025
O -1.388 2.313 2.295 0.025 -0.005 -0.017
O -1.302 0.091 1.985 -0.119 -0.022 0.098
C -2.198 -0.031 3.093 -1.998 1.192 -0.571
H -1.297 -3.106 -2.423 -0.002 0.002 0.003
H 1.478 -0.005 -3.403 0.003 0.004 -0.013
H 3.388 -0.183 -1.813 0.006 0.003 -0.003
H 2.420 -1.340 -0.782 0.000 0.009 -0.005
H 1.622 1.553 -1.539 0.007 0.017 -0.006
H 0.105 -0.583 0.133 0.005 0.010 -0.007
H 0.245 2.477 0.300 -0.001 0.006 0.003
H -1.747 0.382 3.991 -0.085 0.071 -0.021
H -3.219 0.547 2.867 2.269 -1.303 0.534
H -2.375 -1.094 3.208 -0.081 0.013 -0.036

# CC(=O)C[C@@H](N)C=O

17
positions, forces
C 1.223 2.182 -0.522 -0.005 0.016 0.009
C 0.569 0.980 0.099 0.012 -0.005 0.045
O 0.579 0.790 1.298 -0.003 0.007 -0.034
C -0.119 0.014 -0.839 -0.031 0.054 0.004
C -0.613 -1.223 -0.108 0.080 -0.127 0.131
N 0.498 -1.980 0.443 0.002 0.037 -0.037
C -1.676 -0.824 0.910 -0.172 -0.715 1.833
O -2.559 -0.038 0.671 0.262 -0.271 0.152
H 2.015 1.859 -1.198 0.006 -0.002 -0.006
H 1.635 2.822 0.251 -0.005 -0.006 -0.009
H 0.495 2.734 -1.117 0.002 -0.001 -0.001
H -0.960 0.540 -1.296 0.019 -0.011 0.001
H 0.570 -0.265 -1.637 -0.002 -0.015 0.001
H -1.124 -1.861 -0.834 -0.018 0.007 0.012
H 0.873 -1.499 1.251 -0.013 -0.006 -0.015
H 0.203 -2.900 0.736 -0.017 -0.006 0.012
H -1.597 -1.380 1.989 -0.117 1.046 -2.100

# O=C(Cc1ccncc1)C[C@@H](O)F

23
positions, forces
O -1.819 0.023 -1.854 -0.025 0.003 0.073
C -0.906 0.359 -1.127 0.132 0.219 -0.027
C -1.169 0.922 0.254 1.092 3.100 0.030
C -0.454 0.120 1.308 0.094 0.221 0.003
C 0.647 0.616 1.996 0.032 -0.006 0.041
C 1.281 -0.191 2.934 0.015 -0.009 -0.001
N 0.899 -1.437 3.221 -0.015 0.005 0.005
C -0.161 -1.907 2.557 0.013 -0.005 -0.007
C -0.861 -1.179 1.603 -0.039 0.009 -0.027
C 0.540 0.209 -1.552 -0.007 -0.028 -0.006
C 0.745 0.531 -3.024 -0.014 0.007 0.028
O 0.007 -0.236 -3.878 0.008 0.008 -0.015
F 0.418 1.880 -3.179 0.001 -0.004 -0.001
H -2.245 0.916 0.415 0.024 0.179 0.007
H -0.744 2.160 0.269 -1.270 -3.678 -0.088
H 1.007 1.620 1.814 -0.018 -0.010 -0.003
H 2.138 0.181 3.482 -0.008 -0.002 -0.005
H -0.463 -2.917 2.800 -0.002 0.011 -0.006
H -1.712 -1.620 1.100 -0.009 -0.011 0.001
H 0.836 -0.827 -1.372 0.005 0.001 -0.004
H 1.183 0.845 -0.947 -0.003 0.000 0.004
H 1.789 0.438 -3.310 0.009 -0.002 -0.003
H -0.885 -0.296 -3.506 -0.013 -0.009 0.004